# Geometry (computed, isolated molecules, Å, at the energy minimum)

29
C9H15NO4
C 0.91 -1.00 2.02
O -0.76 -1.62 -1.70
H 2.02 -2.78 1.52
H 0.94 -3.14 -0.51
H -0.65 0.11 -2.77
O 0.75 3.39 0.07
C 1.02 -2.38 1.39
H 0.32 -3.07 1.90
H -1.31 2.16 0.20
N 0.75 -2.27 -0.04
O 0.93 4.21 -2.03
C -0.94 -0.55 0.35
C -0.50 -0.45 1.81
H -1.35 -2.67 -0.08
C -0.62 -1.89 -0.32
C -0.28 0.44 -0.62
O -0.51 2.64 -1.65
C -1.13 1.68 -0.77
H 1.13 -1.05 3.09
H 0.91 -0.50 -2.19
H -2.08 1.45 -1.24
C -0.13 -0.35 -1.93
H 1.59 4.74 -1.58
H -2.02 -0.42 0.29
H -1.20 -1.03 2.42
C 0.41 3.40 -1.09
H 1.65 -0.35 1.56
H 0.70 0.74 -0.24
H -0.57 0.58 2.14

Structure: O=C(O)OC[C@@H]1CO[C@H]2NCCC[C@@H]12

37
C13H18O5S
O 1.50 2.30 0.35
O 0.43 -1.07 -5.87
H 3.17 -0.50 -5.20
H 2.64 4.13 1.14
H -0.91 -0.65 -1.40
H -2.47 -0.09 0.51
O 0.49 -1.48 -3.62
C 0.79 2.03 2.66
H -4.18 0.37 2.61
H -1.18 -2.22 0.52
H -0.48 -1.31 -5.65
H -0.88 1.70 0.69
O 0.11 0.87 2.30
H 0.12 2.78 3.11
H -2.91 -1.65 2.39
H 0.41 0.16 -0.56
C 0.90 -1.81 -1.24
H 0.43 -2.80 -1.28
C 1.41 -1.45 -2.59
C -1.09 1.09 1.57
H 1.76 -1.90 -0.57
H -3.30 0.37 4.14
C -2.32 -0.75 2.54
C 1.52 2.68 1.49
O 2.20 3.76 1.91
C -0.10 -0.80 -0.68
C -1.68 -0.27 1.24
C 2.44 -0.82 -4.49
S -2.37 1.94 2.55
H 0.13 -1.41 1.37
C 2.61 -1.06 -3.08
H -1.53 -0.98 3.26
C -3.19 0.39 3.06
C -0.67 -1.25 0.65
C 1.15 -1.10 -4.73
H 3.51 -0.94 -2.50
H 1.53 1.77 3.41

Structure: O=C(O)CO[C@@H]1SCC[C@@H]1CCCc1ccc(O)o1

37
C13H18O5S
H -1.67 -2.55 2.81
H -2.19 -0.75 -2.22
H 0.90 2.11 -3.60
O -1.38 2.14 -1.84
C 3.69 1.83 -2.07
H -4.08 -2.49 2.39
H 0.21 -0.27 3.30
H 1.20 -1.08 -0.22
C 2.48 0.52 -0.69
H 0.47 1.12 0.97
H 1.81 0.84 2.06
C -3.47 -1.67 2.02
C -1.29 -0.27 -1.83
H 4.49 2.34 -2.56
O 1.77 2.51 -3.41
H -1.68 0.34 1.84
H -4.03 -0.74 2.09
C 1.86 -0.38 0.31
H 0.63 -1.61 2.26
C -1.26 -0.68 1.82
H -0.69 -1.84 0.05
C 3.74 0.96 -0.92
H -2.22 -1.13 3.71
O -0.70 1.11 -3.68
H 2.65 -0.99 0.76
C -1.46 -1.14 0.37
O 1.63 1.08 -1.62
C 0.20 -0.60 2.26
S -3.06 -2.04 0.28
C -2.12 -1.56 2.71
H 4.62 0.68 -0.36
O -1.41 0.00 -0.45
C 2.39 1.85 -2.44
H -1.59 1.85 -0.94
H -0.43 -0.90 -2.04
C 1.08 0.34 1.42
C -1.09 1.05 -2.54

Structure: O=C(O)CO[C@@H]1SCC[C@H]1CCCc1ccc(O)o1

25
C9H12BrN3
C -0.19 -0.22 1.77
N 1.10 0.15 -3.22
N -1.38 1.93 -1.86
C -1.14 0.67 0.97
C 0.08 -1.79 -0.25
C -0.06 0.81 -0.12
H 0.30 -3.93 -0.03
C 0.55 -0.52 0.44
C 0.63 -3.02 0.46
H 1.64 -0.49 0.48
H -0.63 -1.06 2.30
H 0.41 -1.80 -1.29
H -2.27 1.83 -1.39
C 1.56 2.90 0.21
N -0.60 0.80 -1.49
H -1.98 0.11 0.57
H 0.42 0.37 2.45
H 0.31 -3.06 1.50
H -0.93 2.77 -1.50
C 0.31 0.49 -2.43
H -1.01 -1.83 -0.26
C 0.83 1.95 0.09
Br -1.89 2.24 1.81
H 2.22 3.73 0.32
H 1.72 -3.01 0.45

Structure: C#C[C@@]1(N(N)C#N)[C@H](CC)C[C@H]1Br

27
C11H14O2
H -0.77 -1.48 4.43
C -0.15 -0.05 2.15
H 0.83 -0.73 4.64
H 0.58 -2.43 5.09
H -0.58 -0.45 -2.97
H 0.98 2.12 -3.02
C -1.66 1.28 -3.55
C 0.66 -1.00 -0.33
H 1.33 -2.74 0.75
C 0.31 -1.65 4.38
H 0.99 -1.39 -1.29
H 1.80 2.01 -1.46
C 1.16 1.47 -2.16
C -0.16 1.10 -1.49
H -2.27 0.76 -4.31
H -0.47 0.34 3.10
H -0.81 1.68 1.08
C 0.46 -1.30 2.05
H -0.66 2.02 -1.19
C -0.34 0.71 0.99
H 1.69 0.58 -2.49
O -1.53 2.47 -3.59
C 0.06 0.26 -0.26
C 0.86 -1.77 0.80
H -1.94 -0.06 -1.96
O 0.70 -2.12 3.11
C -1.09 0.39 -2.48

Structure: COc1ccc([C@@H](C)CC=O)cc1

19
C8H7F3O
F 1.14 3.57 1.11
C -0.92 -0.77 -0.06
F 2.59 2.71 -0.23
F 2.56 2.14 1.85
H 2.17 0.35 -0.87
C 0.33 -0.73 -0.67
C -1.49 -2.78 -1.17
H -0.62 -3.33 -0.81
H -1.30 -2.38 -2.16
C 1.20 0.32 -0.39
H -2.35 -3.44 -1.20
H 0.64 -1.50 -1.36
C 0.82 1.33 0.48
C -1.30 0.25 0.82
H -2.27 0.20 1.28
C -0.43 1.29 1.09
H -0.72 2.07 1.77
O -1.84 -1.74 -0.27
C 1.78 2.44 0.80

Structure: COc1ccc(C(F)(F)F)cc1